Calculated conformers (isolated molecules, atoms numbered as in the SMILES, hydrogens last, machine-learned potential, ±0.1 kcal/mol)

CP(C)/C=C/Cc1ccccc1:

conformer	shape	relative energy (kcal/mol)
1	C1-P2-C4-C5 130°; C4-C5-C6-C7 -1°; C5-C6-C7-C8 -87°	0.00
2	C1-P2-C4-C5 124°; C4-C5-C6-C7 116°; C5-C6-C7-C8 115°	0.40
3	C1-P2-C4-C5 129°; C4-C5-C6-C7 119°; C5-C6-C7-C8 -70°	0.41
4	C1-P2-C4-C5 133°; C4-C5-C6-C7 -118°; C5-C6-C7-C8 -102°	0.46
5	C1-P2-C4-C5 129°; C4-C5-C6-C7 -123°; C5-C6-C7-C8 -99°	0.49

CP(C)/C=C\Cc1ccccc1:

conformer	shape	relative energy (kcal/mol)
1	C1-P2-C4-C5 123°; C4-C5-C6-C7 -109°; C5-C6-C7-C8 -97°	0.00
2	C1-P2-C4-C5 131°; C4-C5-C6-C7 -116°; C5-C6-C7-C8 -112°	0.03
3	C1-P2-C4-C5 118°; C4-C5-C6-C7 -106°; C5-C6-C7-C8 90°	0.05
4	C1-P2-C4-C5 -143°; C4-C5-C6-C7 -102°; C5-C6-C7-C8 92°	0.06